**Reaction energies, computed (isolated molecules, 298.15 K, ±0.5 to 1 kcal/mol)**

| reaction | type | reaction enthalpy (kcal/mol) |
| --- | --- | --- |
| NC(=O)COCB(O)O + chlorine (ClCl) = NC(=O)COC(Cl)B(O)O + hydrogen chloride (Cl) | chlorination of a saturated carbon | -30.5 |
| CSCNC(=O)CNC(C)=O + water (O) = CC(=O)NCC(=O)O + CSCN | hydrolysis of the C(=O)-N bond | 7.5 |
| C#CC=C(C)CC=C + hydrogen ([H][H]) = C=CC=C(C)CC=C | hydrogenation of the C#C bond to C=C | -40.1 |
| CC(=O)NCNC(=O)CCN + water (O) = acetic acid (CC(=O)O) + NCCC(=O)NCN | hydrolysis of the C(=O)-N bond | 6.4 |
| CC#Cc1cc(Br)no1 + hydrogen ([H][H]) = CC=Cc1cc(Br)no1 | hydrogenation of the C#C bond to C=C | -42.7 |
| CC(C)(C)CC(CCC(F)(F)F)C(C)(C)C + methane (C) = isobutane (CC(C)C) + CC(CCC(F)(F)F)CC(C)(C)C | exchange of groups with methane | 0.9 |
| CN(C)c1c(C(F)(F)F)cccc1S(C)(=O)=O + nitric acid (O[N+](=O)[O-]) = CN(C)c1c(C(F)(F)F)ccc([N+](=O)[O-])c1S(C)(=O)=O + water (O) | nitration of the aromatic ring with nitric acid | -16.9 |
| CCc1coc(CN)n1 + chlorine (ClCl) = NCc1nc(CCCl)co1 + hydrogen chloride (Cl) | chlorination of a saturated carbon | -28.8 |
| COCCOC(=O)CBr + chlorine (ClCl) = COCCOC(=O)C(Cl)Br + hydrogen chloride (Cl) | chlorination of a saturated carbon | -23.6 |
| O=Cc1nccs1 + hydroxylamine (NO) = ON=Cc1nccs1 + water (O) | oxime formation | -13.8 |
| C=CC(P(C)c1ccnnc1OC(F)(F)F)C(C)(C)C + hydrogen bromide (Br) = CC(Br)C(P(C)c1ccnnc1OC(F)(F)F)C(C)(C)C | addition of hydrogen bromide to the C=C bond | -12.3 |
| COC(=O)CC(=O)NCS(C)(=O)=O + water (O) = methanol (CO) + CS(=O)(=O)CNC(=O)CC(=O)O | hydrolysis of the C(=O)-O bond | 6.2 |